# Isomers, calculated (gas phase, 298.15 K)

## C17H23BrF4O (±0.3 kcal/mol)

isomer: enthalpy above the lowest of these (kcal/mol)
F[C@H]1CCC[C@H](C#CC[C@H](O[C@@H]2CC[C@@H](Br)CC2)C(F)(F)F)C1: 0.0
F[C@H]1CCC[C@H](C#CC[C@@H](O[C@@H]2CC[C@@H](Br)CC2)C(F)(F)F)C1: 0.2
F[C@H]1CCC[C@H](C#CC[C@@H](O[C@@H]2CC[C@H](Br)CC2)C(F)(F)F)C1: 2.3

## C9H14N2 (±0.5 kcal/mol)

CC(C)c1ncccc1CN: 0.0
CCc1ccc(N(C)C)nc1: 4.5
N#CN1CCC(C2CC2)CC1: 29.5
C#CC[C@](N)(C#N)C(C)(C)C: 40.7
C#C[C@](N)(C#N)CC(C)(C)C: 49.2
C#C[C@H](C=C)N/C=C/N(C)C: 85.7

## C11H20N4O3S2 (±0.9 kcal/mol)

CCO[C@H]1CCCCC[C@H](S(=O)(=O)Nc2nnsn2)C1: 0.0
CN(c1cscn1)[C@]1(S(N)(=O)=O)CCCCC[C@H]1NO: 16.6

## C12H24ClNO (±0.2 kcal/mol)

CCO[C@H]1[C@H](CC)C[C@H](Cl)C[C@@H]1N(C)C: 0.0
CCO[C@H]1[C@H](CC)C[C@@H](Cl)C[C@@H]1N(C)C: 0.6
CCO[C@H]1[C@H](CC)C[C@H](Cl)C[C@H]1N(C)C: 1.3
CCO[C@H]1[C@H](CC)C[C@@H](Cl)C[C@H]1N(C)C: 1.9

## C11H16N2O2 (±0.7 kcal/mol)

Nc1ccc(CC(=O)NCCCO)cc1: 0.0
Cc1ccc([C@H](N)C(=O)NCCO)cc1: 2.9
O=C(Oc1ncc[nH]1)C1CCCCCC1: 9.2
CN(C)CNC(=O)OCc1ccccc1: 11.1
CN(C)c1cccc(C(=O)NCCO)c1: 14.9
CN(C)COC(=O)[C@H](N)c1ccccc1: 17.4
COc1ccc(COC(=N)CCN)cc1: 32.3
CN(C)COC(=N)COc1ccccc1: 38.9

## C13H23F2NO2Si (±0.3 kcal/mol)

CC(=O)/C(=N/O)[C@H]1C[C@](C)([Si](C)(C)C)C[C@@H]1C(F)F: 0.0
CC(=O)/C(=N/O)[C@H]1C[C@](C)([Si](C)(C)C)C[C@H]1C(F)F: 2.8
CC(=O)/C(=N\O)[C@H]1C[C@](C)([Si](C)(C)C)C[C@@H]1C(F)F: 3.8
CC(=O)/C(=N\O)[C@H]1C[C@](C)([Si](C)(C)C)C[C@H]1C(F)F: 5.9